# Heats of reaction, calculated (isolated molecules, 298.15 K, from a machine-learned potential, ±2 kJ/mol)

| reaction | type | reaction enthalpy (kJ/mol) | ΔG (kJ/mol) |
| --- | --- | --- | --- |
| NC(=O)CCCCl -> C=CCC(N)=O + hydrogen chloride (Cl) | loss of hydrogen chloride | 72 | 27 |
| NC(=O)CCCl + water (O) -> ammonia (N) + O=C(O)CCCl | hydrolysis of the C(=O)-N bond | 4 | 4 |
| NC(=O)CCF + chlorine (ClCl) -> NC(=O)CC(F)Cl + hydrogen chloride (Cl) | chlorination of a saturated carbon | -127 | -125 |
| NC(=O)CCO + methane (C) -> acetamide (CC(N)=O) + ethanol (CCO) | exchange of groups with methane | 23 | 9 |
| NC(=O)CCON=O + chlorine (ClCl) -> NC(=O)CC(Cl)ON=O + hydrogen chloride (Cl) | chlorination of a saturated carbon | -130 | -129 |
| NC(=O)CCP(=O)(O)O + methane (C) -> CCCP(=O)(O)O + formamide (NC=O) | exchange of groups with methane | 55 | 37 |